**Bonds broken and formed, computed (isolated molecules, 298.15 K, bond dissociation enthalpies in kcal/mol, ±0.6 kcal/mol)**

CSc1ccc(C(N)=O)cc1O + methane (C) → methanol (CO) + CSc1ccc(C(N)=O)cc1; broken O-C in CSc1ccc(C(N)=O)cc1O 114.4, C-H in methane (C) 104.7; formed O-C in methanol (CO) 91.8, C-H in CSc1ccc(C(N)=O)cc1 113.5; ΔH 219.1 - 205.3 = 13.8 kcal/mol